**Computed conformers of S[C@@H]1CC[C@@H](c2ccco2)C1 (gas phase, atoms numbered as in the SMILES, hydrogens last, from a machine-learned potential, ±0.004 eV)**

| conformer | shape | relative energy (eV) |
| --- | --- | --- |
| 1 | H12-S1-C2-C3 168°; C4-C5-C6-C7 -121° | 0.000 |
| 2 | H12-S1-C2-C3 -56°; C4-C5-C6-C7 -119° | 0.003 |
| 3 | H12-S1-C2-C3 -65°; C4-C5-C6-C7 -120° | 0.013 |
| 4 | H12-S1-C2-C3 178°; C4-C5-C6-C7 -120° | 0.013 |
| 5 | H12-S1-C2-C3 60°; C4-C5-C6-C7 -121° | 0.024 |